Calculated enthalpies of homolysis (isolated molecules, 298.15 K, from a machine-learned potential, ±0.019 eV):

N#CC=CCCCl:

bond: radicals formed, enthalpy of homolysis (eV)
C-C: [C]#N + [CH]=CCCCl, 5.760
C-C: [CH]=CC#N + [CH2]CCl, 4.512
C-C: [CH2]C=CC#N + [CH2]Cl, 3.106
C-Cl: [CH2]CC=CC#N + [Cl], 3.676
C-H: N#C[C]=CCCCl + [H], 4.663
C-H: N#CC=[C]CCCl + [H], 4.818
C-H: N#CC=C[CH]CCl + [H], 3.682
C-H: N#CC=CC[CH]Cl + [H], 4.248

N#CC=CCCO:

C-C: [C]#N + [CH]=CCCO, 5.761
C-C: [CH]=CC#N + [CH2]CO, 4.569
C-C: [CH2]C=CC#N + [CH2]O, 3.053
C-O: [CH2]CC=CC#N + [OH], 4.116
C-H: N#C[C]=CCCO + [H], 4.651
C-H: N#CC=[C]CCO + [H], 4.718
C-H: N#CC=C[CH]CO + [H], 3.692
C-H: N#CC=CC[CH]O + [H], 4.131
O-H: N#CC=CCC[O] + [H], 4.573

N#CC=CCN:

C-C: [C]#N + [CH]=CCN, 5.785
C-C: [CH]=CC#N + [CH2]N, 4.227
C-N: [CH2]C=CC#N + [NH2], 2.991
C-H: N#C[C]=CCN + [H], 4.653
C-H: N#CC=[C]CN + [H], 4.753
C-H: N#CC=C[CH]N + [H], 3.082
N-H: N#CC=CC[NH] + [H], 4.351

N#CC=CCS:

C-C: [C]#N + [CH]=CCS, 5.763
C-C: [CH]=CC#N + [CH2]S, 4.261
C-S: [CH2]C=CC#N + [SH], 2.504
C-H: N#C[C]=CCS + [H], 4.664
C-H: N#CC=[C]CS + [H], 4.841
C-H: N#CC=C[CH]S + [H], 3.447
S-H: N#CC=CC[S] + [H], 3.813